Distorted molecules, calculated positions (Å), displacements from the relaxed shape (Å), forces (meV/Å, ±9) and work on the way back, half of force times distance (meV). Atoms in the order of the SMILES, hydrogens last

C#CC[C@@H](C=C)S/C=C\c1ccc(OC)cc1:

atom x y z dx dy dz Fx Fy Fz work
C1 1.582 -0.789 -6.215 0.009 0.002 0.062 1406 248 -3305 96
C2 1.013 -0.909 -5.194 -0.048 -0.040 -0.004 -254 368 1267 4
C3 0.467 -0.910 -3.911 -0.003 0.042 -0.053 -2019 -702 2936 90
C4 1.230 -0.165 -2.801 -0.061 0.005 0.022 2560 -684 -1585 97
C5 1.310 1.273 -3.113 0.015 -0.023 -0.021 -1919 1309 404 34
C6 2.404 2.035 -3.237 0.001 0.018 0.012 -4217 637 -207 -2
S7 0.464 -0.540 -1.233 -0.055 -0.002 -0.024 -673 -343 -389 -24
C8 1.559 0.278 -0.258 -0.064 -0.036 -0.100 3430 3091 5702 450
C9 1.459 0.625 1.198 0.013 0.020 0.057 -792 -1626 -4942 162
C10 0.246 0.307 2.009 -0.063 -0.004 -0.001 6465 5179 780 214
C11 -0.568 -0.639 1.700 0.045 0.068 -0.072 -5824 -5237 1608 367
C12 -1.709 -0.925 2.685 -0.017 0.005 0.057 1901 -288 -3634 120
C13 -1.840 -0.080 3.744 0.023 0.044 -0.003 -3204 -2983 -9 102
O14 -2.939 -0.215 4.633 -0.058 0.032 -0.005 2444 957 -221 55
C15 -3.806 -1.262 4.403 0.019 0.009 0.011 -1635 -426 -775 22
C16 -0.900 0.848 3.992 0.038 -0.041 -0.023 2127 3772 2316 64
C17 0.213 1.130 3.204 0.085 0.038 0.041 -6012 -5584 -1492 392
H18 1.977 -0.687 -7.196 -0.042 0.033 0.043 101 -57 90 1
H19 -0.541 -0.426 -3.891 0.007 0.131 -0.009 411 -747 -264 46
H20 0.400 -1.963 -3.551 -0.004 0.034 0.001 -427 595 -256 -11
H21 2.281 -0.565 -2.804 -0.030 -0.009 0.004 -830 140 260 -12
H22 0.266 1.696 -3.158 -0.054 -0.074 -0.014 1225 38 -54 34
H23 3.270 1.549 -3.221 -0.112 -0.009 -0.022 3832 -1386 163 210
H24 2.289 3.081 -3.442 -0.070 0.002 -0.003 312 206 -55 11
H25 2.602 0.684 -0.634 0.068 0.046 0.011 -2382 -1144 100 107
H26 2.300 1.181 1.640 0.051 0.014 0.034 -545 -387 -352 23
H27 -0.429 -1.423 0.919 0.060 -0.053 -0.009 -28 1140 605 34
H28 -2.382 -1.754 2.389 -0.005 -0.019 -0.020 439 800 583 15
H29 -4.550 -1.220 5.190 0.008 -0.020 0.001 31 -14 193 0
H30 -4.350 -1.118 3.462 -0.032 0.010 0.033 16 75 -44 1
H31 -3.427 -2.283 4.345 -0.073 -0.028 -0.072 715 149 309 39
H32 -1.063 1.449 4.911 0.015 -0.049 0.015 153 -407 -613 -7
H33 0.839 1.848 3.429 0.001 -0.031 0.047 3190 3312 880 29

Sum of the work: 2763 meV. Energy above the relaxed shape: 2810 meV

C=C(CO/C=C/CF)S(C)(=O)=O:

atom x y z dx dy dz Fx Fy Fz work
C1 -1.446 2.474 -0.921 0.026 0.014 -0.028 509 -1893 2048 35
C2 -1.121 1.098 -0.892 0.025 -0.074 -0.066 211 6396 3834 361
C3 -0.522 0.499 0.361 0.051 -0.007 -0.021 -2355 -1611 40 55
O4 0.739 0.072 0.053 -0.014 -0.012 -0.026 2255 -1347 361 12
C5 1.397 -0.634 1.076 0.003 -0.051 0.010 1419 1787 -5085 69
C6 0.902 -0.816 2.228 -0.023 0.091 -0.045 256 -2547 4884 229
C7 1.679 -1.606 3.283 -0.104 0.050 0.057 3171 -2547 -4677 362
F8 2.064 -0.864 4.283 -0.037 -0.007 -0.041 325 1751 2523 64
S9 -1.514 0.180 -2.173 0.040 0.046 0.034 -6226 -4896 -4754 318
C10 -0.050 -0.133 -3.014 -0.045 0.063 -0.032 1189 -4306 3571 220
O11 -2.052 -1.142 -1.619 0.002 -0.047 0.043 1715 3637 -1195 109
O12 -2.424 0.873 -3.201 -0.078 -0.028 -0.077 2855 -1306 3384 223
H13 -1.322 3.193 -0.004 -0.031 0.077 0.048 47 -1777 -1822 113
H14 -1.999 2.859 -1.746 -0.057 -0.004 0.032 -97 204 -596 7
H15 -1.193 -0.391 0.672 -0.015 -0.028 0.023 914 1186 -501 29
H16 -0.491 1.166 1.210 0.064 -0.042 -0.008 -222 678 -2 21
H17 2.416 -0.895 0.716 0.020 -0.045 -0.039 -998 39 580 22
H18 -0.052 -0.582 2.580 0.017 0.058 -0.018 -1408 736 -49 -10
H19 1.255 -2.554 3.620 -0.022 -0.017 -0.001 -616 410 81 -3
H20 2.750 -2.012 2.733 0.031 -0.053 -0.026 -2723 1011 1157 84
H21 0.681 -0.702 -2.314 0.020 -0.048 -0.056 -1161 1393 -846 21
H22 -0.181 -0.819 -3.784 0.048 0.062 0.014 -958 -995 -1449 64
H23 0.319 0.714 -3.353 -0.081 -0.022 0.012 1897 4001 -1484 130

Sum of the work: 2535 meV. Energy above the relaxed shape: 2624 meV

CP(C)[C@@H](O)/C=C/C(=O)c1ccco1:

atom x y z dx dy dz Fx Fy Fz work
C1 -1.290 3.664 -1.188 -0.069 0.062 -0.082 1472 -4937 5981 449
P2 0.276 2.842 -1.637 -0.095 -0.045 0.037 1416 66 -86 70
C3 1.232 2.624 -0.011 0.022 0.025 0.061 -1624 -4763 -2252 146
C4 -0.091 1.011 -2.115 0.078 -0.133 0.001 -10898 8845 1709 1012
O5 0.906 0.456 -2.471 -0.045 0.016 0.157 11040 -3187 -8087 909
C6 -0.713 0.485 -0.965 0.032 0.088 0.013 5108 -5698 -349 171
C7 -0.179 -0.651 -0.421 -0.006 0.002 -0.043 518 -1505 1752 41
C8 -0.925 -1.334 0.849 -0.079 -0.053 0.069 3861 727 -3635 297
O9 -1.914 -0.898 1.328 -0.012 -0.021 0.088 -1832 497 966 -48
C10 -0.202 -2.519 1.363 -0.009 -0.075 -0.030 -6632 160 5006 51
C11 -0.630 -3.278 2.472 -0.066 -0.053 0.027 5299 -2029 -3220 165
C12 0.492 -4.341 2.542 0.034 -0.138 -0.057 -1801 4429 -1674 289
C13 1.448 -4.001 1.601 0.073 -0.060 -0.027 -7484 1712 2672 361
O14 0.880 -2.923 0.944 -0.120 -0.047 0.060 7446 -1209 -4011 539
H15 -0.810 4.466 -0.717 0.230 -0.158 0.056 -676 2164 155 244
H16 -1.801 2.964 -0.172 -0.136 -0.078 0.112 1284 2118 -2870 331
H17 -1.950 3.587 -1.937 -0.025 -0.057 0.000 -2396 986 -2645 -2
H18 1.698 3.477 0.271 0.077 -0.068 -0.009 1471 2385 975 29
H19 1.958 1.765 -0.312 -0.080 -0.142 -0.085 -752 1694 546 113
H20 0.595 2.129 0.743 0.051 -0.062 0.056 204 679 -32 17
H21 -1.008 1.331 -2.894 -0.064 0.065 -0.010 1866 -1246 1079 106
H22 1.334 1.047 -3.333 -0.053 0.035 -0.067 -1412 -2469 3620 127
H23 -1.573 0.775 -0.649 0.122 0.027 -0.058 -5263 2164 1962 349
H24 0.845 -1.194 -0.732 0.079 -0.137 -0.005 -2671 1616 492 217
H25 -1.507 -3.348 2.974 -0.045 -0.251 -0.050 -2290 286 1361 18
H26 0.463 -4.888 3.390 -0.050 0.103 0.064 596 -2397 1979 75
H27 2.360 -4.326 1.450 0.054 0.075 0.096 4148 -1086 -1393 -4

Sum of the work: 6071 meV. Energy above the relaxed shape: 6137 meV

CO/C(CN)=N\CP(C)C:

atom x y z dx dy dz Fx Fy Fz work
C1 1.394 2.119 -1.558 0.030 -0.017 -0.012 110 1012 2053 19
O2 0.982 0.773 -1.298 -0.021 -0.007 0.015 3188 804 -807 42
C3 -0.218 0.473 -0.938 0.058 -0.009 0.011 -2823 5455 -839 111
C4 -1.296 1.594 -1.036 0.010 0.001 -0.061 46 -583 7046 215
N5 -2.680 1.249 -0.568 -0.043 0.041 -0.013 933 -486 -2481 14
N6 -0.623 -0.605 -0.600 -0.012 0.092 0.031 -161 -6943 852 305
C7 0.410 -1.728 -0.636 0.009 0.006 -0.019 -521 1409 639 4
P8 0.989 -2.119 1.062 -0.068 0.019 -0.008 1775 -303 -374 62
C9 1.489 -0.472 1.695 0.006 -0.011 0.012 -409 1040 -1309 15
C10 -0.547 -2.366 1.909 -0.023 0.017 -0.062 1638 -1380 3522 140
H11 0.802 2.597 -2.302 0.024 0.018 0.048 -344 6 -988 28
H12 1.245 2.848 -0.644 -0.015 0.114 -0.003 651 -1752 -1342 103
H13 2.450 2.034 -1.860 0.041 -0.080 -0.021 -608 249 249 25
H14 -1.012 2.422 -0.267 -0.046 0.003 0.082 -101 -936 -1844 75
H15 -1.363 1.898 -1.968 -0.005 -0.089 0.024 -158 1920 -4372 138
H16 -2.892 0.351 -1.011 0.016 -0.031 0.062 -168 334 -279 15
H17 -2.621 0.932 0.352 -0.026 0.037 -0.055 315 -180 2047 64
H18 1.274 -1.478 -1.257 0.013 0.032 -0.005 -97 31 120 0
H19 0.004 -2.654 -1.014 0.057 0.004 -0.036 -570 -65 -184 13
H20 2.413 -0.121 1.164 0.075 -0.048 0.034 -925 -263 404 22
H21 0.640 0.264 1.533 -0.007 0.031 -0.053 1070 -619 276 21
H22 1.719 -0.537 2.741 -0.041 -0.001 0.006 27 -63 543 -1
H23 -1.195 -1.576 1.821 0.012 -0.028 -0.003 -1808 1725 -375 34
H24 -0.295 -2.478 3.063 0.017 0.024 0.030 -437 209 -2234 35
H25 -0.950 -3.308 1.624 0.052 -0.010 0.003 -623 -621 -320 14

Sum of the work: 1511 meV. Energy above the relaxed shape: 1495 meV